Enthalpies of isomers (computed, gas phase, 298.15 K, ±0.2 kcal/mol)

C13H18N2O5S4:

| isomer | enthalpy above the lowest of these (kcal/mol) |
| --- | --- |
| C=C(NO)[C@H](S)S(=O)(=O)[C@]1(O[C@H]2CCS2)C[C@@H]1CSc1ncco1 | 5.6 |
| C=C(NO)[C@H](S)S(=O)(=O)[C@]1(O[C@@H]2CCS2)C[C@@H]1CSc1ncco1 | 5.6 |
| C=C(NO)[C@H](S)S(=O)(=O)[C@@]1(O[C@H]2CCS2)C[C@H]1CSc1ncco1 | 7.9 |
| C=C(NO)[C@H](S)S(=O)(=O)[C@]1(O[C@H]2CCS2)C[C@H]1CSc1ncco1 | 0.0 |

C13H15NO:

| isomer | enthalpy above the lowest of these (kcal/mol) |
| --- | --- |
| C=C(C)[C@H]1C(=O)N[C@H]1c1ccc(C)cc1 | 0.2 |
| C=C(C)[C@H]1C(=O)N[C@@H]1c1ccc(C)cc1 | 0.0 |

C7H11ClO2:

| isomer | enthalpy above the lowest of these (kcal/mol) |
| --- | --- |
| CC(C)/C(O)=C/C(=O)CCl | 0.0 |
| CC(C)/C(O)=C\C(=O)CCl | 10.4 |